Geometry (computed, isolated molecules, Å, at the energy minimum):

34
C11H21NSi
H 3.140 1.072 -0.813
C -0.878 -2.972 1.816
H 2.940 -1.028 0.361
H -0.258 -3.775 2.199
H 1.692 -2.730 1.426
H -0.892 -1.145 0.755
H 2.901 2.815 -3.503
C 1.818 2.848 -3.368
H 3.177 4.294 -0.779
H -4.129 -2.357 1.900
H 1.711 5.204 -1.140
H 0.242 0.407 -0.161
C 2.089 4.280 -0.698
C 2.063 1.237 -0.795
H -3.647 -4.483 2.751
H -2.878 -4.918 1.213
Si 1.368 2.782 -1.554
C 1.319 0.280 -0.201
H -3.156 -2.267 0.416
C -3.131 -2.176 1.510
C 1.863 -0.919 0.402
H 1.391 2.003 -3.908
C -0.290 -1.944 1.162
H -2.841 -1.158 1.764
N -2.213 -3.114 2.112
H 1.453 3.766 -3.832
H -0.783 2.765 -0.313
C 1.144 -1.892 1.008
H 1.834 4.284 0.363
H -0.916 3.688 -1.807
C -0.491 2.786 -1.364
H -0.946 1.927 -1.859
C -2.709 -4.473 2.200
H -1.988 -5.087 2.736

Structure: CN(C)/C=C/C=C\C=C\[Si](C)(C)C

22
C6H14O2
H 1.269 1.744 -1.973
H 0.302 0.881 1.486
H -1.159 2.082 -0.171
C 0.182 0.448 -0.626
H 0.293 -0.414 -2.592
H -1.242 1.519 -1.845
H -0.642 -0.453 3.200
C 1.358 1.363 -0.956
H 1.331 -0.465 0.957
O -0.666 -0.913 1.185
H 2.309 0.833 -0.875
O -0.873 -1.621 -1.483
H 0.416 -1.797 2.715
H -1.349 -2.017 2.736
C -0.547 -1.313 2.532
H 1.388 2.218 -0.280
H -1.028 -1.783 -0.547
C 0.349 0.008 0.823
H -1.982 0.564 -0.561
C 0.247 -0.764 -1.560
C -1.133 1.196 -0.809
H 1.175 -1.315 -1.356

Structure: COCC(C)(C)CO

30
C10H18BrN
H 2.693 1.847 -0.700
C -1.263 1.282 0.472
H 1.605 1.372 -1.985
H -2.325 1.447 0.673
Br -0.080 -0.504 2.959
C 1.676 1.505 -0.901
H 1.488 0.247 0.849
N -1.075 -2.447 1.081
H 1.238 -2.291 -1.357
H -0.032 -0.143 -1.708
H 0.257 -3.848 0.334
H 1.038 -2.472 1.128
H -0.741 1.506 1.402
H 0.911 2.864 0.574
H -1.287 -3.027 1.878
C 1.465 0.146 -0.237
H -1.017 1.921 -1.596
H 0.924 3.498 -1.058
C 0.211 -2.769 0.472
C -0.781 2.274 -0.588
H -2.244 -0.925 1.812
C 0.168 -0.532 -0.706
H -0.514 -2.421 -1.491
C 0.297 -2.052 -0.860
C -1.277 -1.094 1.351
C -1.081 -0.199 0.129
C 0.709 2.603 -0.469
H 2.306 -0.498 -0.505
H -1.932 -0.495 -0.497
H -1.337 3.204 -0.455

Structure: Br[C@@H]1NCC[C@@H]2CCCCC[C@@H]21